Conformers of CSc1cnc(Cc2ccccc2)nc1, calculated (isolated molecules, atoms numbered as in the SMILES, hydrogens last, ±0.1 kcal/mol)

{"conformer": "1", "shape": "C1-S2-C3-C4 2°; N5-C6-C7-C8 89°; C6-C7-C8-C9 -90°", "delta_e_kcal_per_mol": 0.00}
{"conformer": "2", "shape": "C1-S2-C3-C4 1°; N5-C6-C7-C8 -89°; C6-C7-C8-C9 -80°", "delta_e_kcal_per_mol": 0.00}
{"conformer": "3", "shape": "C1-S2-C3-C4 9°; N5-C6-C7-C8 -85°; C6-C7-C8-C9 90°", "delta_e_kcal_per_mol": 0.04}
{"conformer": "4", "shape": "C1-S2-C3-C4 80°; N5-C6-C7-C8 -97°; C6-C7-C8-C9 92°", "delta_e_kcal_per_mol": 0.22}
{"conformer": "5", "shape": "C1-S2-C3-C4 106°; N5-C6-C7-C8 92°; C6-C7-C8-C9 -94°", "delta_e_kcal_per_mol": 0.31}